# Geometry and vibrations of C#CC[N@]1C[C@@H]1c1ccc(OC)cc1, C12H13NO (calculated, gas phase, Å, at the energy minimum)

27
C#CC[N@]1C[C@@H]1c1ccc(OC)cc1 C12H13NO
C 0.642 -2.921 2.616
C 0.197 -2.874 1.498
C -0.330 -2.824 0.134
N -1.746 -2.465 0.132
C -2.222 -1.945 -1.148
C -2.060 -1.026 0.003
C -0.997 0.017 0.022
C -0.519 0.620 -1.133
C 0.467 1.607 -1.090
C 0.986 1.999 0.139
O 1.951 2.942 0.302
C 2.442 3.563 -0.870
C 0.510 1.409 1.313
C -0.469 0.437 1.251
H 1.033 -2.969 3.602
H 0.283 -2.136 -0.460
H -0.247 -3.814 -0.315
H -1.492 -1.866 -1.946
H -3.204 -2.278 -1.452
H -2.952 -0.771 0.563
H -0.923 0.331 -2.094
H 0.810 2.053 -2.010
H 1.648 4.096 -1.396
H 3.195 4.270 -0.540
H 2.897 2.834 -1.542
H 0.925 1.729 2.257
H -0.824 -0.022 2.164

Harmonic vibrations (cm^-1): 28, 58, 70, 110, 119, 178, 191, 261, 277, 315, 339, 345, 364, 424, 471, 494, 520, 525, 594, 637, 644, 665, 700, 747, 802, 819, 829, 857, 904, 950, 954, 979, 982, 1028, 1034, 1061, 1082, 1106, 1124, 1132, 1176, 1183, 1196, 1214, 1227, 1276, 1286, 1311, 1336, 1346, 1379, 1404, 1451, 1480, 1485, 1507, 1511, 1518, 1558, 1625, 1665, 2180, 2993, 3022, 3076, 3090, 3110, 3146, 3158, 3185, 3187, 3207, 3208, 3220, 3465
Zero-point energy: 580.8 kJ/mol
Entropy at 298.15 K (vibrations below 60 cm^-1 counted as 60): 474.6 J/(mol K)
Rotational constants (GHz): 1.278, 0.410, 0.347